## Reaction thermochemistry (calculated, gas phase, 298.15 K, from a machine-learned potential, ±3 kJ/mol)

reaction: type | ΔH (kJ/mol)
- CCC(C)B(O)O + ClCl -> CCC(C)(Cl)B(O)O + Cl: chlorination of a saturated carbon | -148.2
- CCC(C)B(O)O + ClCl -> CCC(CCl)B(O)O + Cl: chlorination of a saturated carbon | -124.5
- CCC(C)B(O)O + C -> CCB(O)O + CCC: exchange of groups with methane | 7.2
- CCC(C)B(O)O + C -> CC + CC(C)B(O)O: exchange of groups with methane | 10.5
- COC(=O)C1COOC1 + O -> CO + O=C(O)C1COOC1: hydrolysis of the C(=O)-O bond | 21.9
- COC(=O)C1COOC1 + ClCl -> O=C(OCCl)C1COOC1 + Cl: chlorination of a saturated carbon | -116.7
- COC(=O)C1COOC1 + ClCl -> COC(=O)C1COOC1Cl + Cl: chlorination of a saturated carbon | -130.8
- COC(=O)C1COOC1 + C -> CC1COOC1 + COC=O: exchange of groups with methane | 33.0
- CC(=O)OC(F)CCO + ClCl -> CC(=O)OC(F)CC(O)Cl + Cl: chlorination of a saturated carbon | -141.9
- CC(=O)OC(F)CCO -> CC(=O)OC(F)CC=O + [H][H]: loss of hydrogen from the alcohol | 76.9
- CC(=O)OC(F)CCO + ClCl -> CC(=O)OC(F)(Cl)CCO + Cl: chlorination of a saturated carbon | -109.1
- CC(=O)OC(F)CCO + C -> CC(=O)OC(C)F + CCO: exchange of groups with methane | 9.1